Enthalpies of homolysis of CSCNc1cccc(N(C)C)c1 (calculated, gas phase, 298.15 K, machine-learned potential, ±2 kJ/mol)

bond,radicals formed,enthalpy of homolysis (kJ/mol)
C-S,C[S] + [CH2]Nc1cccc(N(C)C)c1,271
C-N,[CH2]SC + CN(C)c1cccc([NH])c1,276
C-N,C[N]c1cccc(NCSC)c1 + [CH3],292
C-S,[CH3] + CN(C)c1cccc(NC[S])c1,308
C-H,CS[CH]Nc1cccc(N(C)C)c1 + [H],367
N-H,CSC[N]c1cccc(N(C)C)c1 + [H],370
C-H,[CH2]N(C)c1cccc(NCSC)c1 + [H],377
C-H,[CH2]SCNc1cccc(N(C)C)c1 + [H],393
C-N,CSCNc1c[c]ccc1 + C[N]C,396
C-N,CSC[NH] + CN(C)c1c[c]ccc1,419
C-H,CSCNc1[c]c(N(C)C)ccc1 + [H],464
C-H,CSCNc1c[c]cc(N(C)C)c1 + [H],469
C-H,CSCNc1cc[c]c(N(C)C)c1 + [H],470
C-H,CSCNc1[c]ccc(N(C)C)c1 + [H],477